Reaction enthalpies from bond strengths (calculated, gas phase, 298.15 K, bond dissociation enthalpies in kcal/mol, machine-learned potential, ±0.6 kcal/mol):

COC(=O)c1ccc(OC(C)=O)cc1 + ClCl (chlorine) → Cl (hydrogen chloride) + COC(=O)c1ccc(OC(C)=O)cc1Cl: ΔH -23.3 kcal/mol
  broken: H-C in COC(=O)c1ccc(OC(C)=O)cc1 113.9, Cl-Cl in ClCl (chlorine) 57.8
  formed: H-Cl in Cl (hydrogen chloride) 103.0, C-Cl in COC(=O)c1ccc(OC(C)=O)cc1Cl 92.0